# Conformers (computed, gas phase, atoms numbered as in the SMILES, hydrogens last, ±0.1 kcal/mol)

## O=C1N[C@H]([C@@H]2CO2)[C@H]1[N+](=O)[O-]

| conformer | shape | relative energy (kcal/mol) |
| --- | --- | --- |
| 1 | N3-C4-C5-C6 153°; C4-C8-N9-O10 -146° | 0.00 |
| 2 | N3-C4-C5-C6 18°; C4-C8-N9-O10 -146° | 0.15 |
| 3 | N3-C4-C5-C6 -71°; C4-C8-N9-O10 35° | 1.99 |

## O=C1N[C@H]([C@@H]2CO2)[C@@H]1[N+](=O)[O-]

| conformer | shape | relative energy (kcal/mol) |
| --- | --- | --- |
| 1 | N3-C4-C5-C6 161°; C4-C8-N9-O10 -65° | 0.00 |
| 2 | N3-C4-C5-C6 23°; C4-C8-N9-O10 62° | 2.21 |
| 3 | N3-C4-C5-C6 -51°; C4-C8-N9-O10 -75° | 5.49 |

## COC(=O)[C@H]1CCC=C[C@H]1C(C)=O

| conformer | shape | relative energy (kcal/mol) |
| --- | --- | --- |
| 1 | C1-O2-C3-O4 2°; O2-C3-C5-C6 25°; C9-C10-C11-C12 -76° | 0.00 |
| 2 | C1-O2-C3-O4 -4°; O2-C3-C5-C6 -161°; C9-C10-C11-C12 -71° | 0.16 |
| 3 | C1-O2-C3-O4 -1°; O2-C3-C5-C6 60°; C9-C10-C11-C12 -10° | 0.84 |